## Calculated conformers (isolated molecules, atoms numbered as in the SMILES, hydrogens last, ±0.1 kcal/mol)

### CS[C@@H]1CCC=C[C@H]1c1ccc(C#N)cc1

conformer: shape | relative energy (kcal/mol)
1: C1-S2-C3-C4 -145°; C7-C8-C9-C10 49° | 0.00
2: C1-S2-C3-C4 -73°; C7-C8-C9-C10 50° | 0.41
3: C1-S2-C3-C4 -64°; C7-C8-C9-C10 31° | 0.80
4: C1-S2-C3-C4 -161°; C7-C8-C9-C10 -153° | 0.94
5: C1-S2-C3-C4 89°; C7-C8-C9-C10 31° | 2.62

### OB(O)C=C=CB(O)O

1: H10-O1-B2-O3 -180°; O1-B2-O3-H11 0°; O1-B2-C4-C5 0°; C5-C6-B7-O8 0°; C6-B7-O8-H14 1° | 0.00
2: H10-O1-B2-O3 178°; O1-B2-O3-H11 -1°; O1-B2-C4-C5 -3°; C5-C6-B7-O8 -7°; C6-B7-O8-H14 179° | 1.99
3: H10-O1-B2-O3 0°; O1-B2-O3-H11 -179°; O1-B2-C4-C5 -178°; C5-C6-B7-O8 2°; C6-B7-O8-H14 -180° | 4.12
4: H10-O1-B2-O3 0°; O1-B2-O3-H11 0°; O1-B2-C4-C5 3°; C5-C6-B7-O8 -179°; C6-B7-O8-H14 0° | 6.32

### c1ccc(-c2cocc2C2CC2)cc1

1: C3-C4-C5-C6 37°; C8-C9-C10-C11 83° | 0.00
2: C3-C4-C5-C6 144°; C8-C9-C10-C11 113° | 0.41

### C#C/C=C/[C@@H](OC=C)c1ccccc1

1: C3-C4-C5-O6 0°; C4-C5-O6-C7 -165°; C5-O6-C7-C8 -3°; C4-C5-C9-C10 -81° | 0.00
2: C3-C4-C5-O6 -6°; C4-C5-O6-C7 -81°; C5-O6-C7-C8 7°; C4-C5-C9-C10 121° | 0.83
3: C3-C4-C5-O6 131°; C4-C5-O6-C7 -77°; C5-O6-C7-C8 1°; C4-C5-C9-C10 45° | 1.22
4: C3-C4-C5-O6 -2°; C4-C5-O6-C7 -172°; C5-O6-C7-C8 172°; C4-C5-C9-C10 103° | 1.25
5: C3-C4-C5-O6 -132°; C4-C5-O6-C7 -168°; C5-O6-C7-C8 -172°; C4-C5-C9-C10 96° | 1.26

### N#CCO/C=C/F

1: C2-C3-O4-C5 72°; C3-O4-C5-C6 -4° | 0.00
2: C2-C3-O4-C5 63°; C3-O4-C5-C6 133° | 0.53
3: C2-C3-O4-C5 180°; C3-O4-C5-C6 0° | 0.61
4: C2-C3-O4-C5 -175°; C3-O4-C5-C6 -135° | 1.65

### CS[C@@H](Cl)CBr

1: C1-S2-C3-Cl4 66°; S2-C3-C5-Br6 69° | 0.00
2: C1-S2-C3-Cl4 -69°; S2-C3-C5-Br6 60° | 0.04
3: C1-S2-C3-Cl4 64°; S2-C3-C5-Br6 171° | 0.26
4: C1-S2-C3-Cl4 -61°; S2-C3-C5-Br6 168° | 0.44
5: C1-S2-C3-Cl4 69°; S2-C3-C5-Br6 -58° | 1.00